# Geometry (calculated, gas phase, Å, at the energy minimum)

## C#C/C(CCC(=O)O)=N/C, C7H9NO2

Rotational constants (GHz): 1.628, 1.053, 0.759

19
C#C/C(CCC(=O)O)=N/C
H 1.16 -0.38 2.18
H 1.18 -0.40 -2.23
H 0.78 1.66 -1.01
C 0.78 0.61 2.44
C -1.78 1.16 -0.14
H 0.00 -3.54 -1.18
O -0.05 -2.70 -1.66
N -0.48 0.88 1.77
C 0.41 -1.75 -0.82
O 0.78 -2.00 0.29
C -0.51 0.91 0.50
C -2.80 1.37 -0.75
C 0.40 -0.39 -1.47
H -0.54 -0.26 -1.99
H 1.54 1.36 2.17
C 0.65 0.72 -0.46
H 0.62 0.66 3.51
H 1.56 0.52 0.09
H -3.72 1.56 -1.24

## C#C/C(CCC(=O)O)=N\C, C7H9NO2

Rotational constants (GHz): 2.371, 0.806, 0.703

19
C#C/C(CCC(=O)O)=N\C
H 0.34 0.98 -2.78
H 0.32 -1.30 -1.89
C 0.02 -0.81 0.15
H 1.65 -0.43 -1.15
N -0.81 -0.03 0.72
C -1.31 -0.33 2.04
O 1.50 2.04 -0.30
H -2.40 -0.33 2.01
C 0.98 -3.06 1.17
C 0.49 2.01 -0.96
H -0.96 -1.29 2.44
C 0.56 -0.48 -1.21
H 0.10 3.80 -0.62
C 0.01 0.83 -1.75
H -1.08 0.84 -1.76
C 0.53 -2.03 0.74
H -1.00 0.47 2.71
H 1.37 -3.96 1.57
O -0.30 3.08 -1.13

## C#COCCc1nc(C)cnc1O[C@H](F)SC, C11H13FN2O2S

Rotational constants (GHz): 0.482, 0.328, 0.207

30
C#COCCc1nc(C)cnc1O[C@H](F)SC
H 0.80 1.90 0.56
C 1.57 0.13 -0.42
C -2.60 0.42 -0.30
N -1.43 -1.51 1.12
C 2.00 2.84 -1.45
C 1.49 3.31 -2.44
C -0.81 -2.49 1.79
H -1.43 -3.17 2.35
S -3.11 2.09 -0.69
H 1.09 0.35 -1.37
O 2.58 2.36 -0.39
C 0.57 -2.65 1.76
C -2.17 2.32 -2.22
H 2.54 -0.33 -0.60
C 1.27 -3.75 2.50
C -0.67 -0.70 0.44
F -3.01 -0.47 -1.25
H 0.56 -4.36 3.05
H 1.99 -3.32 3.19
H 1.07 3.74 -3.31
H 1.81 -4.38 1.80
N 1.33 -1.80 1.04
H -2.47 3.28 -2.61
O -1.20 0.36 -0.24
C 1.76 1.43 0.35
C 0.73 -0.83 0.37
H -3.05 0.14 0.65
H -1.10 2.33 -2.02
H 2.30 1.26 1.27
H -2.42 1.54 -2.93

## NC(=O)c1ccc2cc[nH]c2c1, C9H8N2O

Rotational constants (GHz): 2.599, 0.594, 0.487

20
NC(=O)c1ccc2cc[nH]c2c1
C -1.30 0.45 0.99
H -0.59 2.38 -3.85
H 1.59 -0.73 -1.38
H -2.11 0.77 1.62
H 2.37 -2.12 0.97
C -0.07 -1.04 2.75
H -0.66 -0.94 3.64
C -0.05 0.90 -2.59
C 1.07 -1.79 2.61
H 1.58 -2.40 3.33
O 0.64 0.31 -3.40
N -0.79 2.00 -2.94
N 1.55 -1.66 1.33
C 0.81 -0.41 -0.71
C -0.31 -0.41 1.48
C -0.17 0.46 -1.17
H -1.08 2.65 -2.24
C -1.22 0.88 -0.32
C 0.73 -0.83 0.61
H -2.00 1.51 -0.71

## O=Cc1cc(NC(=O)c2cccnc2C(F)(F)F)nnn1, C11H6F3N5O2

Rotational constants (GHz): 0.628, 0.172, 0.151

27
O=Cc1cc(NC(=O)c2cccnc2C(F)(F)F)nnn1
C -0.95 -0.40 -2.64
C 0.55 0.45 -0.05
C 0.64 3.50 -2.22
H 1.40 2.90 -0.29
C 0.83 2.62 -1.17
O 2.42 -2.68 4.05
H 0.87 -3.67 4.90
N -0.58 1.83 -3.43
N -0.56 -0.18 0.46
H 1.04 4.50 -2.19
C 0.29 1.34 -1.24
H -1.46 -0.05 0.02
O 1.65 0.38 0.44
C -0.58 -1.07 1.52
F -2.12 -0.55 -1.99
C -0.09 3.06 -3.32
F -1.16 -0.66 -3.91
C 0.52 -1.49 2.26
C 1.25 -2.97 4.15
C -0.39 0.99 -2.41
N -2.04 -2.36 2.76
H -0.28 3.72 -4.16
C 0.20 -2.39 3.25
F -0.12 -1.34 -2.16
N -1.04 -2.82 3.50
H 1.53 -1.16 2.08
N -1.82 -1.51 1.79

## C=C[C@H](N/C=C\C)NC(C)=O, C8H14N2O

Rotational constants (GHz): 1.123, 0.942, 0.611

25
C=C[C@H](N/C=C\C)NC(C)=O
C -2.74 -1.40 -0.82
H 3.84 1.25 -1.61
N 0.27 -1.27 -0.66
H -3.70 -0.89 -0.69
H -2.95 -2.38 -1.26
H 2.58 -0.82 -1.72
N 0.83 0.60 0.81
C 2.38 -0.10 -0.94
H -0.30 -1.75 0.02
C 3.08 1.04 -0.88
C -1.83 -0.58 -1.69
O -0.26 -0.76 2.25
H -0.62 2.46 1.82
H 1.75 -1.24 0.74
H 0.09 0.09 -2.24
H -1.66 1.37 2.76
C 1.32 -0.53 0.03
H -2.27 -0.03 -2.50
H 0.78 1.49 0.35
H -0.07 1.83 3.38
C -0.63 1.59 2.48
H 2.92 1.77 -0.09
C -0.03 0.37 1.84
C -0.50 -0.53 -1.57
H -2.32 -1.56 0.17